**Electron affinities of radicals (calculated, isolated molecules, 298.15 K, ±2 kJ/mol)**

radical: anion, electron affinity (kJ/mol)
COc1ncc([O])cn1: COc1ncc([O-])cn1, 247
COc1ncc([S])cn1: COc1ncc([S-])cn1, 256
CSc1cnc([O])nc1: CSc1cnc([O-])nc1, 308